Electron affinities of radicals (calculated, gas phase, 298.15 K, from a machine-learned potential, ±1.8 kJ/mol):

radical: anion | electron affinity (kJ/mol)
[C]#CCCC=C=CC: [C-]#CCCC=C=CC | 289
[C]#CCCO[SiH3]: [C-]#CCCO[SiH3] | 296
[O]Nc1ccco1: [O-]Nc1ccco1 | 95
O[N]c1ccco1: O[N-]c1ccco1 | 111
CSC1=NC(F)=C[N]1: CSc1nc(F)c[n-]1 | 240
[S]c1ccnnc1: [S-]c1ccnnc1 | 306
[N-]=[N+]=CC=CC[S]: [N-]=[N+]=CC=CC[S-] | 221